## Conformers of COCCc1cc(CN)ccc1O (computed, gas phase, atoms numbered as in the SMILES, hydrogens last, machine-learned potential, ±0.004 eV)

| conformer | shape | ΔE (eV) |
| --- | --- | --- |
| 1 | C1-O2-C3-C4 173°; O2-C3-C4-C5 -71°; C3-C4-C5-C6 -105°; C6-C7-C8-N9 -47°; C7-C8-N9-H24 179°; hydrogen bond O13-H···O2 1.79 Å | 0.000 |
| 2 | C1-O2-C3-C4 173°; O2-C3-C4-C5 -71°; C3-C4-C5-C6 -104°; C6-C7-C8-N9 53°; C7-C8-N9-H24 -180°; hydrogen bond O13-H···O2 1.80 Å | 0.001 |
| 3 | C1-O2-C3-C4 173°; O2-C3-C4-C5 -73°; C3-C4-C5-C6 -106°; C6-C7-C8-N9 -90°; C7-C8-N9-H24 -58°; hydrogen bond O13-H···O2 1.79 Å | 0.002 |
| 4 | C1-O2-C3-C4 174°; O2-C3-C4-C5 -70°; C3-C4-C5-C6 -104°; C6-C7-C8-N9 -130°; C7-C8-N9-H24 62°; hydrogen bond O13-H···O2 1.81 Å | 0.011 |
| 5 | C1-O2-C3-C4 -85°; O2-C3-C4-C5 -77°; C3-C4-C5-C6 -113°; C6-C7-C8-N9 -49°; C7-C8-N9-H24 -180°; hydrogen bond O13-H···O2 1.76 Å | 0.089 |